Acidities (computed, gas phase, 298.15 K, ±0.03 eV)

NC(=O)C1CC(CO)CCC1C(=O)O

| ion formed | atom | deprotonation enthalpy (eV) |
| --- | --- | --- |
| NC(=O)C1CC(CO)CCC1C(=O)[O-] | O | 14.320 |
| NC(=O)C1CC(CO)CC[C-]1C(=O)O | C | 15.277 |
| NC(=O)C1CC(C[O-])CCC1C(=O)O | O | 15.819 |
| NC(=O)[C-]1CC(CO)CCC1C(=O)O | C | 15.903 |

CCC1CC(c2ccccc2)C(=O)O1

| ion formed | atom | deprotonation enthalpy (eV) |
| --- | --- | --- |
| CCC1C[C-](c2ccccc2)C(=O)O1 | C | 15.115 |